Conformers, calculated (isolated molecules, atoms numbered as in the SMILES, hydrogens last, from a machine-learned potential, ±0.4 kJ/mol):

**COC/C=C\C(=O)CO**

conformer	shape	energy above the lowest (kJ/mol)
1	C1-O2-C3-C4 180°; O2-C3-C4-C5 -180°; C4-C5-C6-O7 0°; C5-C6-C8-O9 -179°; C6-C8-O9-H19 -1°; hydrogen bond O9-H···O7 2.02 Å	0.00
2	C1-O2-C3-C4 -76°; O2-C3-C4-C5 171°; C4-C5-C6-O7 7°; C5-C6-C8-O9 180°; C6-C8-O9-H19 2°; hydrogen bond O9-H···O7 2.01 Å	5.08
3	C1-O2-C3-C4 -178°; O2-C3-C4-C5 -175°; C4-C5-C6-O7 -177°; C5-C6-C8-O9 -179°; C6-C8-O9-H19 -2°; hydrogen bond O9-H···O7 1.97 Å	12.95

**COC/C=C\C(=O)CS**

conformer	shape	energy above the lowest (kJ/mol)
1	C1-O2-C3-C4 179°; O2-C3-C4-C5 -176°; C4-C5-C6-O7 -5°; C5-C6-C8-S9 71°; C6-C8-S9-H19 60°	0.00
2	C1-O2-C3-C4 -180°; O2-C3-C4-C5 -178°; C4-C5-C6-O7 0°; C5-C6-C8-S9 -71°; C6-C8-S9-H19 -59°	0.10
3	C1-O2-C3-C4 179°; O2-C3-C4-C5 180°; C4-C5-C6-O7 0°; C5-C6-C8-S9 -179°; C6-C8-S9-H19 -3°	0.98
4	C1-O2-C3-C4 179°; O2-C3-C4-C5 177°; C4-C5-C6-O7 3°; C5-C6-C8-S9 73°; C6-C8-S9-H19 -72°	4.99
5	C1-O2-C3-C4 -179°; O2-C3-C4-C5 -179°; C4-C5-C6-O7 0°; C5-C6-C8-S9 -62°; C6-C8-S9-H19 162°	9.07

**COC/C=C/C(=O)C[N+](=O)[O-]**

conformer	shape	energy above the lowest (kJ/mol)
1	C1-O2-C3-C4 179°; O2-C3-C4-C5 -1°; C4-C5-C6-O7 -5°; C5-C6-C8-N9 -29°; C6-C8-N9-O10 107°	0.00
2	C1-O2-C3-C4 -180°; O2-C3-C4-C5 0°; C4-C5-C6-O7 167°; C5-C6-C8-N9 -57°; C6-C8-N9-O10 126°	1.00
3	C1-O2-C3-C4 -83°; O2-C3-C4-C5 -8°; C4-C5-C6-O7 168°; C5-C6-C8-N9 -56°; C6-C8-N9-O10 128°	3.37
4	C1-O2-C3-C4 -178°; O2-C3-C4-C5 -133°; C4-C5-C6-O7 -180°; C5-C6-C8-N9 -178°; C6-C8-N9-O10 -90°	5.52
5	C1-O2-C3-C4 -83°; O2-C3-C4-C5 -7°; C4-C5-C6-O7 -178°; C5-C6-C8-N9 180°; C6-C8-N9-O10 91°	5.79

**COC/C=C\C(=O)Cc1ccccc1**

conformer	shape	energy above the lowest (kJ/mol)
1	C1-O2-C3-C4 179°; O2-C3-C4-C5 179°; C4-C5-C6-O7 2°; C5-C6-C8-C9 -68°; C6-C8-C9-C10 -62°	0.00
2	C1-O2-C3-C4 -180°; O2-C3-C4-C5 177°; C4-C5-C6-O7 3°; C5-C6-C8-C9 -66°; C6-C8-C9-C10 -66°	0.01
3	C1-O2-C3-C4 180°; O2-C3-C4-C5 -179°; C4-C5-C6-O7 0°; C5-C6-C8-C9 -67°; C6-C8-C9-C10 -58°	0.13
4	C1-O2-C3-C4 -180°; O2-C3-C4-C5 -180°; C4-C5-C6-O7 2°; C5-C6-C8-C9 -61°; C6-C8-C9-C10 -61°	0.15

**CS(=O)(=O)CC(=O)/C=C/CC(F)(F)F**

conformer	shape	energy above the lowest (kJ/mol)
1	C1-S2-C5-C6 63°; S2-C5-C6-O7 -87°; C5-C6-C8-C9 -11°; C8-C9-C10-C11 -122°; C9-C10-C11-F12 62°	0.00
2	C1-S2-C5-C6 66°; S2-C5-C6-O7 -94°; C5-C6-C8-C9 170°; C8-C9-C10-C11 123°; C9-C10-C11-F12 -62°	1.80
3	C1-S2-C5-C6 63°; S2-C5-C6-O7 -98°; C5-C6-C8-C9 173°; C8-C9-C10-C11 -123°; C9-C10-C11-F12 -178°	3.19
4	C1-S2-C5-C6 60°; S2-C5-C6-O7 -88°; C5-C6-C8-C9 -13°; C8-C9-C10-C11 -3°; C9-C10-C11-F12 61°	5.29

**CS(=O)(=O)CC(=O)/C=C\CC(F)(F)F**

conformer	shape	energy above the lowest (kJ/mol)
1	C1-S2-C5-C6 67°; S2-C5-C6-O7 -91°; C5-C6-C8-C9 164°; C8-C9-C10-C11 -157°; C9-C10-C11-F12 -60°	0.00
2	C1-S2-C5-C6 -60°; S2-C5-C6-O7 98°; C5-C6-C8-C9 -171°; C8-C9-C10-C11 -109°; C9-C10-C11-F12 -178°	3.12
3	C1-S2-C5-C6 -63°; S2-C5-C6-O7 96°; C5-C6-C8-C9 -164°; C8-C9-C10-C11 -118°; C9-C10-C11-F12 62°	3.22